Computed tautomers (isolated molecules, 298.15 K, machine-learned potential, ±0.4 kcal/mol)

tautomer A: tautomer B; ΔH (A to B) (kcal/mol); ΔG (A to B) (kcal/mol)
- CC=C1C=NC=C(O)C1: CCc1cncc(O)c1; -25.9; -25.0
- CC=C1C=NCC(O)=C1: CCc1cncc(O)c1; -22.0; -21.6
- CCC1=CC(=O)CN=C1: CCc1cncc(O)c1; -16.3; -15.8
- CC=C1C=NCC(=O)C1: CCc1cncc(O)c1; -19.7; -18.9